Calculated geometry and vibrations (isolated molecules, Å, at the energy minimum):

O=C(CBr)NCC1CCC1, C7H12BrNO

22
O=C(CBr)NCC1CCC1
H -1.51 0.58 -1.04
H -1.41 -2.12 0.40
H 2.81 2.21 0.07
C 0.14 -1.48 -0.97
C 1.46 0.96 1.13
Br 0.83 3.71 0.24
C -0.95 -1.28 -2.04
C -1.76 -0.48 -0.98
H 0.66 -2.44 -0.93
H 0.88 -0.69 -1.01
H -0.42 1.63 0.85
H 2.52 2.70 1.75
O 2.24 0.06 1.39
C -0.92 -1.19 0.11
C -0.53 -0.44 1.37
H -1.41 -0.25 1.98
H 0.17 -1.04 1.95
C 2.06 2.32 0.84
H -1.45 -2.22 -2.28
N 0.12 0.83 1.10
H -0.68 -0.77 -2.96
H -2.84 -0.60 -0.96

Harmonic vibrations (cm^-1): 21, 58, 70, 75, 141, 166, 254, 288, 321, 374, 486, 548, 604, 626, 667, 703, 756, 772, 852, 898, 911, 937, 940, 969, 985, 1046, 1123, 1147, 1156, 1179, 1207, 1247, 1254, 1257, 1262, 1274, 1278, 1290, 1341, 1373, 1408, 1452, 1479, 1480, 1490, 1517, 1582, 1737, 3046, 3052, 3059, 3068, 3071, 3113, 3116, 3119, 3124, 3137, 3188, 3627
Zero-point energy: 488.8 kJ/mol
Entropy at 298.15 K (vibrations below 60 cm^-1 counted as 60): 443.5 J/(mol K)
Rotational constants (GHz): 1.493, 0.467, 0.405

O=C(CBr)NCCF, C4H7BrFNO

15
O=C(CBr)NCCF
C 0.43 -0.88 -1.08
H 2.47 -0.84 -1.75
H 2.03 0.49 -0.65
H 0.31 -1.95 -1.23
C -1.63 1.19 1.37
C -0.82 0.79 0.15
H -0.51 -1.10 0.83
H 0.08 -0.35 -1.96
N -0.38 -0.48 0.05
O -0.61 1.65 -0.69
H -2.61 1.50 1.04
F 2.38 -1.30 0.20
Br -1.91 -0.18 2.72
H -1.13 2.01 1.86
C 1.89 -0.56 -0.87

Harmonic vibrations (cm^-1): 26, 52, 72, 136, 166, 248, 332, 385, 479, 511, 605, 634, 708, 842, 899, 916, 971, 1094, 1137, 1149, 1181, 1249, 1266, 1288, 1329, 1406, 1429, 1452, 1468, 1517, 1576, 1733, 3069, 3076, 3119, 3128, 3139, 3187, 3632
Zero-point energy: 302.7 kJ/mol
Entropy at 298.15 K (vibrations below 60 cm^-1 counted as 60): 409.0 J/(mol K)
Rotational constants (GHz): 2.259, 0.634, 0.530

O=C(CBr)NCCc1ccccc1, C10H12BrNO

25
O=C(CBr)NCCc1ccccc1
C -1.18 -0.16 3.02
H -0.40 2.32 -1.83
C -0.91 0.84 2.09
C 0.88 -0.49 1.19
H -1.50 1.75 2.09
H 1.68 -0.62 0.48
H -1.98 -0.02 3.74
C 0.61 -1.49 2.12
C 0.36 1.73 0.11
C 0.12 0.68 1.16
H 1.72 -1.58 -3.21
C 0.50 0.05 -2.62
C -0.60 1.56 -1.07
N -0.46 0.27 -1.71
H 0.22 2.73 0.52
H -1.63 1.66 -0.73
H -0.63 -2.10 3.76
H -0.91 -0.53 -1.30
H 1.20 -2.39 2.12
O 1.23 0.93 -3.07
C -0.42 -1.32 3.04
Br -0.23 -2.78 -2.23
H 1.38 1.67 -0.27
C 0.66 -1.34 -3.19
H 0.27 -1.36 -4.20

Harmonic vibrations (cm^-1): 15, 20, 34, 65, 96, 102, 177, 243, 300, 358, 371, 412, 428, 500, 513, 570, 616, 629, 630, 707, 714, 762, 777, 858, 860, 900, 924, 935, 984, 988, 1006, 1019, 1050, 1056, 1109, 1124, 1173, 1176, 1199, 1214, 1233, 1246, 1271, 1311, 1332, 1359, 1373, 1402, 1453, 1481, 1487, 1494, 1533, 1575, 1632, 1654, 1735, 3050, 3068, 3104, 3118, 3131, 3166, 3171, 3186, 3188, 3196, 3208, 3618
Zero-point energy: 534.6 kJ/mol
Entropy at 298.15 K (vibrations below 60 cm^-1 counted as 60): 481.3 J/(mol K)
Rotational constants (GHz): 0.793, 0.386, 0.286